Conformers (computed, isolated molecules, atoms numbered as in the SMILES, hydrogens last, ±0.1 kcal/mol):

OCNNc1c[nH]nc1C(F)(F)F

| conformer | shape | ΔE (kcal/mol) |
| --- | --- | --- |
| 1 | H14-O1-C2-N3 -82°; O1-C2-N3-N4 59°; C2-N3-N4-C5 149°; N3-N4-C5-C6 -18°; N8-C9-C10-F11 23° | 0.00 |
| 2 | H14-O1-C2-N3 84°; O1-C2-N3-N4 59°; C2-N3-N4-C5 162°; N3-N4-C5-C6 -22°; N8-C9-C10-F11 -99° | 1.48 |
| 3 | H14-O1-C2-N3 60°; O1-C2-N3-N4 -71°; C2-N3-N4-C5 145°; N3-N4-C5-C6 -20°; N8-C9-C10-F11 143° | 2.64 |
| 4 | H14-O1-C2-N3 61°; O1-C2-N3-N4 180°; C2-N3-N4-C5 152°; N3-N4-C5-C6 -19°; N8-C9-C10-F11 -98° | 3.24 |

OCNc1cccc(/N=N/c2cccc(B(O)O)c2)c1

| conformer | shape | ΔE (kcal/mol) |
| --- | --- | --- |
| 1 | H21-O1-C2-N3 -48°; O1-C2-N3-C4 -82°; C2-N3-C4-C5 -158°; C7-C8-N9-N10 -6°; N9-N10-C11-C12 -7° | 0.00 |
| 2 | H21-O1-C2-N3 47°; O1-C2-N3-C4 82°; C2-N3-C4-C5 -24°; C7-C8-N9-N10 2°; N9-N10-C11-C12 -176° | 1.76 |
| 3 | H21-O1-C2-N3 47°; O1-C2-N3-C4 83°; C2-N3-C4-C5 158°; C7-C8-N9-N10 179°; N9-N10-C11-C12 175° | 1.81 |
| 4 | H21-O1-C2-N3 -48°; O1-C2-N3-C4 -82°; C2-N3-C4-C5 25°; C7-C8-N9-N10 -174°; N9-N10-C11-C12 -174° | 1.94 |
| 5 | H21-O1-C2-N3 48°; O1-C2-N3-C4 82°; C2-N3-C4-C5 159°; C7-C8-N9-N10 -178°; N9-N10-C11-C12 -1° | 2.00 |

OCNc1cnco1

| conformer | shape | ΔE (kcal/mol) |
| --- | --- | --- |
| 1 | H9-O1-C2-N3 -64°; O1-C2-N3-C4 68°; C2-N3-C4-C5 20° | 0.00 |
| 2 | H9-O1-C2-N3 -76°; O1-C2-N3-C4 64°; C2-N3-C4-C5 -152° | 0.70 |
| 3 | H9-O1-C2-N3 -58°; O1-C2-N3-C4 169°; C2-N3-C4-C5 -9° | 1.75 |
| 4 | H9-O1-C2-N3 178°; O1-C2-N3-C4 -67°; C2-N3-C4-C5 5° | 1.86 |
| 5 | H9-O1-C2-N3 -55°; O1-C2-N3-C4 163°; C2-N3-C4-C5 123° | 2.20 |